Calculated reaction thermochemistry (gas phase, 298.15 K, ±0.03 eV):

reaction: reaction enthalpy (eV), ΔG (eV), log10 K
CC(C)c1cccc(C(C)C)c1 + O[N+](=O)[O-] → CC(C)c1cccc(C(C)C)c1[N+](=O)[O-] + O: -1.190, -1.126, 19.0
CC(C)c1cccc(C(C)C)c1 + ClCl → CC(C)c1cccc(C(C)CCl)c1 + Cl: -1.258, -1.252, 21.2
CC(C)c1cccc(C(C)C)c1 + C → CCC + Cc1cccc(C(C)C)c1: 0.170, 0.044, -0.7
CC(C)c1cccc(C(C)C)c1 + O[N+](=O)[O-] → CC(C)c1ccc([N+](=O)[O-])c(C(C)C)c1 + O: -1.229, -1.172, 19.8